A distorted molecule: calculated positions (Å), relaxed positions (Å), forces (eV/Å, ±0.009) and work on the way back, half of force times distance (eV); atoms in the order of the SMILES, hydrogens last

OCC/C(CCF)=N/O:

O1: at (2.83, -1.04, 1.19); relaxed (2.74, -0.93, 0.96); force (-1.44, 5.87, -5.00); work (0.96)
C2: at (1.55, -0.59, 1.75); relaxed (1.58, -0.63, 1.71); force (-0.11, -10.17, -1.38); work (0.23)
C3: at (0.17, -1.04, 0.84); relaxed (0.30, -0.94, 0.95); force (4.90, 0.43, 8.42); work (0.80)
C4: at (0.08, -0.25, -0.19); relaxed (0.08, -0.12, -0.29); force (-1.10, 9.44, -10.02); work (1.11)
C5: at (-1.32, -0.24, -0.84); relaxed (-1.22, -0.25, -1.02); force (1.70, -0.01, -4.81); work (0.52)
C6: at (-2.22, 0.98, -0.81); relaxed (-2.19, 0.86, -0.68); force (11.13, 1.55, 9.07); work (0.66)
F7: at (-2.53, 0.93, 0.84); relaxed (-2.50, 0.80, 0.68); force (0.10, 0.50, -3.24); work (0.23)
N8: at (1.02, 0.69, -0.67); relaxed (1.01, 0.67, -0.65); force (-1.54, -2.50, 1.50); work (0.05)
O9: at (0.69, 1.53, -1.88); relaxed (0.67, 1.40, -1.81); force (-5.27, -5.30, 1.93); work (0.46)
H10: at (2.80, -0.16, 0.32); relaxed (2.73, -0.34, 0.20); force (0.86, -4.02, 3.17); work (0.14)
H11: at (1.64, -1.42, 2.51); relaxed (1.62, -1.24, 2.61); force (-1.38, 1.49, 0.46); work (0.17)
H12: at (1.58, 0.31, 2.09); relaxed (1.58, 0.42, 2.01); force (-0.21, 5.34, 1.78); work (0.22)
H13: at (-0.65, -0.87, 1.51); relaxed (-0.56, -0.78, 1.60); force (-0.58, -0.19, 0.30); work (-0.02)
H14: at (0.29, -2.02, 0.63); relaxed (0.29, -1.99, 0.66); force (0.24, -3.19, -0.64); work (-0.06)
H15: at (-1.82, -1.20, -0.67); relaxed (-1.68, -1.21, -0.78); force (-0.13, 0.41, 0.14); work (-0.02)
H16: at (-1.03, -0.24, -2.08); relaxed (-1.04, -0.22, -2.10); force (-0.82, -0.25, 2.90); work (-0.03)
H17: at (-3.00, 0.69, -1.21); relaxed (-3.12, 0.76, -1.23); force (-8.71, -1.43, -4.34); work (0.52)
H18: at (-1.53, 1.89, -0.88); relaxed (-1.74, 1.84, -0.87); force (-2.20, -1.13, -0.44); work (0.26)
H19: at (1.38, 2.07, -1.89); relaxed (1.46, 1.92, -1.97); force (4.53, 3.18, 0.20); work (-0.07)

Sum of the work: 6.15 eV. Energy above the relaxed shape: 6.68 eV